Vibrations, calculated (isolated molecules, harmonic)

C#CCCNC(=O)COC(F)(F)F, C7H8F3NO2

Vibrational wavenumbers, cm⁻¹: 11, 21, 39, 69, 103, 115, 138, 172, 220, 300, 337, 366, 398, 437, 487, 511, 559, 616, 628, 636, 648, 653, 660, 716, 821, 875, 912, 943, 1029, 1036, 1087, 1105, 1136, 1204, 1240, 1264, 1273, 1284, 1307, 1326, 1371, 1404, 1413, 1481, 1485, 1500, 1582, 1753, 2176, 3056, 3080, 3084, 3104, 3142, 3144, 3463, 3644
Zero-point energy: 95.2 kcal/mol
Entropy at 298.15 K (vibrations below 60 cm^-1 counted as 60): 486.6 J/(mol K)
Rotational constants (GHz): 1.237, 0.397, 0.332

C#CCCNC(=O)CS, C6H9NOS

Vibrational wavenumbers, cm⁻¹: 31, 38, 82, 120, 147, 213, 260, 304, 338, 377, 428, 518, 562, 621, 642, 644, 656, 767, 799, 839, 881, 934, 1018, 1027, 1089, 1130, 1214, 1239, 1269, 1274, 1307, 1369, 1404, 1449, 1482, 1484, 1567, 1737, 2174, 2700, 3056, 3078, 3080, 3105, 3138, 3149, 3462, 3606
Zero-point energy: 88.4 kcal/mol
Entropy at 298.15 K (vibrations below 60 cm^-1 counted as 60): 426.0 J/(mol K)
Rotational constants (GHz): 1.758, 0.912, 0.665

C#CCCNC(=O)C[N+](=O)[O-], C6H8N2O3

Vibrational wavenumbers, cm⁻¹: 26, 41, 51, 84, 116, 158, 193, 290, 337, 361, 412, 447, 546, 547, 574, 649, 655, 661, 701, 791, 823, 880, 935, 958, 1005, 1028, 1089, 1131, 1216, 1244, 1282, 1306, 1330, 1371, 1404, 1411, 1460, 1483, 1485, 1576, 1616, 1754, 2176, 3058, 3083, 3106, 3109, 3143, 3204, 3462, 3603
Zero-point energy: 90.6 kcal/mol
Entropy at 298.15 K (vibrations below 60 cm^-1 counted as 60): 446.3 J/(mol K)
Rotational constants (GHz): 1.797, 0.658, 0.538